## Bond strengths, calculated (gas phase, 298.15 K, ±2 kJ/mol)

### CC(=O)C[SiH2]Cc1ccco1

bond  radicals formed                  bond dissociation enthalpy (kJ/mol)
C-H   CC(=O)C[SiH2]Cc1[c]cco1 + [H]    504.0
C-H   CC(=O)C[SiH2]Cc1cc[c]o1 + [H]    501.2
C-H   CC(=O)C[SiH2]Cc1c[c]co1 + [H]    500.4
C-C   [CH2][SiH2]CC(C)=O + [c]1ccco1   466.7
C-H   [CH2]C(=O)C[SiH2]Cc1ccco1 + [H]  407.0
C-H   CC(=O)[CH][SiH2]Cc1ccco1 + [H]   396.7
Si-H  CC(=O)C[SiH]Cc1ccco1 + [H]       388.2
C-Si  [CH2]C(C)=O + [SiH2]Cc1ccco1     360.2
C-C   C[C]=O + [CH2][SiH2]Cc1ccco1     353.7
C-C   [CH3] + O=[C]C[SiH2]Cc1ccco1     353.6
C-H   CC(=O)C[SiH2][CH]c1ccco1 + [H]   350.6
C-Si  CC(=O)C[SiH2] + [CH2]c1ccco1     315.2

### NC(CCl)CCc1ccccc1

bond  radicals formed               bond dissociation enthalpy (kJ/mol)
C-H   NC(CCl)CCc1cc[c]cc1 + [H]     472.1
C-H   NC(CCl)CCc1c[c]ccc1 + [H]     470.1
C-H   NC(CCl)CCc1[c]cccc1 + [H]     470.0
C-C   [CH2]CC(N)CCl + [c]1ccccc1    431.1
N-H   [NH]C(CCl)CCc1ccccc1 + [H]    426.5
C-H   NC([CH]Cc1ccccc1)CCl + [H]    415.6
C-H   NC([CH]Cl)CCc1ccccc1 + [H]    410.2
C-H   N[C](CCl)CCc1ccccc1 + [H]     374.3
C-H   NC(CCl)C[CH]c1ccccc1 + [H]    368.6
C-N   [NH2] + ClC[CH]CCc1ccccc1     361.8
C-Cl  [CH2]C(N)CCc1ccccc1 + [Cl]    360.8
C-C   N[CH]CCc1ccccc1 + [CH2]Cl     346.9
C-C   N[CH]CCl + [CH2]Cc1ccccc1     340.1
C-C   [CH2]C(N)CCl + [CH2]c1ccccc1  326.3

### CCC12CNCCC1c1ccccc1C(C(C)(C)C)S2

bond  radicals formed                              bond dissociation enthalpy (kJ/mol)
C-H   CCC12CNCCC1c1cc[c]cc1C(C(C)(C)C)S2 + [H]     482.1
C-H   CCC12CNCCC1c1c[c]ccc1C(C(C)(C)C)S2 + [H]     471.2
C-H   CCC12CNCCC1c1[c]cccc1C(C(C)(C)C)S2 + [H]     470.3
C-H   CCC12CNCCC1c1ccc[c]c1C(C(C)(C)C)S2 + [H]     469.0
C-H   [CH2]C(C)(C)C1SC2(CC)CNCCC2c2ccccc21 + [H]   433.6
C-H   [CH2]CC12CNCCC1c1ccccc1C(C(C)(C)C)S2 + [H]   426.3
C-H   CCC12CNC[CH]C1c1ccccc1C(C(C)(C)C)S2 + [H]    423.9
C-H   C[CH]C12CNCCC1c1ccccc1C(C(C)(C)C)S2 + [H]    403.9
N-H   CCC12C[N]CCC1c1ccccc1C(C(C)(C)C)S2 + [H]     400.3
C-H   CCC12CN[CH]CC1c1ccccc1C(C(C)(C)C)S2 + [H]    387.8
C-H   CCC12[CH]NCCC1c1ccccc1C(C(C)(C)C)S2 + [H]    383.6
C-C   [CH3] + [CH2]C12CNCCC1c1ccccc1C(C(C)(C)C)S2  372.0
C-H   CCC12CNCC[C]1c1ccccc1C(C(C)(C)C)S2 + [H]     363.5
C-C   CCC12CNCCC1c1ccccc1C([C](C)C)S2 + [CH3]      347.6
C-H   CCC12CNCCC1c1ccccc1[C](C(C)(C)C)S2 + [H]     346.2
C-C   [CH2]C + CC(C)(C)C1S[C]2CNCCC2c2ccccc21      334.9
C-C   CCC12CNCCC1c1ccccc1[CH]S2 + C[C](C)C         262.8

### FC(F)COCC1CO1

bond  radicals formed          bond dissociation enthalpy (kJ/mol)
C-F   [F] + F[CH]COCC1CO1      504.8
C-H   FC(F)COCC1[CH]O1 + [H]   434.5
C-H   FC(F)COC[C]1CO1 + [H]    431.7
C-H   F[C](F)COCC1CO1 + [H]    428.3
C-H   FC(F)[CH]OCC1CO1 + [H]   403.4
C-H   FC(F)CO[CH]C1CO1 + [H]   401.5
C-C   [CH2]OCC(F)F + [CH]1CO1  390.6
C-C   F[CH]F + [CH2]OCC1CO1    380.4
C-O   [CH2]C(F)F + [O]CC1CO1   362.4
C-O   [O]CC(F)F + [CH2]C1CO1   350.3

### O=Cc1ncnc(S)n1

bond  radicals formed         bond dissociation enthalpy (kJ/mol)
C-H   O=Cc1n[c]nc(S)n1 + [H]  455.0
C-H   O=[C]c1ncnc(S)n1 + [H]  380.4
S-H   O=Cc1ncnc([S])n1 + [H]  377.9
C-C   [CH]=O + Sc1n[c]ncn1    374.3
C-S   O=Cc1n[c]ncn1 + [SH]    369.4

### C#CCS(=O)(=O)NCC#N

bond  radicals formed               bond dissociation enthalpy (kJ/mol)
C-H   [C]#CCS(=O)(=O)NCC#N + [H]    564.2
C-C   [C]#C + [CH2]S(=O)(=O)NCC#N   518.8
C-C   C#CCS(=O)(=O)N[CH2] + [C]#N   469.7
N-H   C#CCS(=O)(=O)[N]CC#N + [H]    431.4
C-H   C#C[CH]S(=O)(=O)NCC#N + [H]   383.9
C-H   C#CCS(=O)(=O)N[CH]C#N + [H]   361.7
C-N   C#CCS([NH])(=O)=O + [CH2]C#N  327.3
N-S   C#CC[S](=O)=O + N#CC[NH]      311.5
C-S   C#C[CH2] + N#CCN[S](=O)=O     257.5

### O=C(C=CC1CCC1)OCO

bond  radicals formed              bond dissociation enthalpy (kJ/mol)
C-H   O=C([C]=CC1CCC1)OCO + [H]    473.4
C-H   O=C(C=[C]C1CCC1)OCO + [H]    456.2
C-C   O=[C]OCO + [CH]=CC1CCC1      450.9
O-H   [O]COC(=O)C=CC1CCC1 + [H]    450.1
C-C   [CH]=CC(=O)OCO + [CH]1CCC1   438.6
C-H   O=C(C=CC1[CH]CC1)OCO + [H]   421.6
C-H   O=C(C=CC1C[CH]C1)OCO + [H]   420.1
C-O   [CH2]OC(=O)C=CC1CCC1 + [OH]  419.6
C-O   O=[C]C=CC1CCC1 + [O]CO       412.5
C-H   O=C(C=CC1CCC1)O[CH]O + [H]   411.4
C-O   [O]C(=O)C=CC1CCC1 + [CH2]O   389.2
C-H   O=C(C=C[C]1CCC1)OCO + [H]    342.4

### C=CCC(=O)NCc1ccc(Cl)cc1

bond  radicals formed                    bond dissociation enthalpy (kJ/mol)
C-H   C=CCC(=O)NCc1c[c]c(Cl)cc1 + [H]    478.1
C-H   C=CCC(=O)NCc1[c]cc(Cl)cc1 + [H]    475.3
C-H   [CH]=CCC(=O)NCc1ccc(Cl)cc1 + [H]   466.1
N-H   C=CCC(=O)[N]Cc1ccc(Cl)cc1 + [H]    458.3
C-H   C=[C]CC(=O)NCc1ccc(Cl)cc1 + [H]    452.3
C-N   C=CC[C]=O + [NH]Cc1ccc(Cl)cc1      409.4
C-C   [CH]=C + [CH2]C(=O)NCc1ccc(Cl)cc1  408.1
C-Cl  C=CCC(=O)NCc1cc[c]cc1 + [Cl]       406.2
C-C   [CH2]NC(=O)CC=C + Clc1cc[c]cc1     405.5
C-N   C=CCC([NH])=O + [CH2]c1ccc(Cl)cc1  355.8
C-H   C=CCC(=O)N[CH]c1ccc(Cl)cc1 + [H]   349.6
C-H   C=C[CH]C(=O)NCc1ccc(Cl)cc1 + [H]   345.1
C-C   [CH2]C=C + O=[C]NCc1ccc(Cl)cc1     310.1